Electron affinities of radicals, calculated (isolated molecules, 298.15 K, ±0.5 kcal/mol)

| radical | anion | electron affinity (kcal/mol) |
| --- | --- | --- |
| CC[N]c1nnsn1 | CC[N-]c1nnsn1 | 59.5 |
| NCC(=S)OCCC[O] | NCC(=S)OCCC[O-] | 55.4 |